Conformers, computed (gas phase, atoms numbered as in the SMILES, hydrogens last, ±0.004 eV):

**C#CCC(=O)Nc1cccc(Br)c1**

conformer: shape | ΔE (eV)
1: C2-C3-C4-O5 -180°; C3-C4-N6-C7 -179°; C4-N6-C7-C8 0° | 0.000
2: C2-C3-C4-O5 179°; C3-C4-N6-C7 -179°; C4-N6-C7-C8 180° | 0.006

**C=C[C@H]1CC(=O)N([N+](=O)[O-])C1**

1: C1-C2-C3-C4 124°; C5-N7-N8-O9 -32° | 0.000
2: C1-C2-C3-C4 8°; C5-N7-N8-O9 150° | 0.030
3: C1-C2-C3-C4 123°; C5-N7-N8-O9 -150° | 0.034
4: C1-C2-C3-C4 -7°; C5-N7-N8-O9 24° | 0.042